Calculated isomers of C9H13NO (gas phase, 298.15 K, ±0.2 kcal/mol):

| isomer | ΔH relative to the lowest isomer listed (kcal/mol) |
| --- | --- |
| CN(C)/C=C/C=C/C=C/C=O | 0.0 |
| CN(C)/C=C/C=C\C=C\C=O | 1.4 |
| CN(C)/C=C/C=C/C=C\C=O | 2.7 |
| CN(C)/C=C/C=C\C=C/C=O | 4.4 |